Electron affinities of radicals (calculated, isolated molecules, 298.15 K, from a machine-learned potential, ±2 kJ/mol)

radical	anion	electron affinity (kJ/mol)
COC(=O)[CH]Nc1cccc(C(F)(F)F)c1	COC(=O)[CH-]Nc1cccc(C(F)(F)F)c1	158
COC(=O)C[N]c1cccc(C(F)(F)F)c1	COC(=O)C[N-]c1cccc(C(F)(F)F)c1	224
[O]B(O)C1=CCCC1	[O-]B(O)C1=CCCC1	299
C=Cc1ccncc1[O]	C=Cc1ccncc1[O-]	258
[O]B(O)c1ncccc1[N+](=O)[O-]	O=[N+]([O-])c1cccnc1B([O-])O	337
C=C[C]1C(=O)NC1CCO	C=C[C-]1C(=O)NC1CCO	180
C=CC1C(=O)[N]C1CCO	C=CC1C(=O)[N-]C1CCO	325
CN(C)C1=N[N]C(C(C)(C)C)=C1	CN(C)c1cc(C(C)(C)C)[n-]n1	201
[CH2]C(=O)C(C=C)CC(C=C)c1ccc(C#N)cc1	C=CC(CC(C=C)c1ccc(C#N)cc1)C([CH2-])=O	239
N#C[CH]C(C=O)CB(O)O	N#C[CH-]C(C=O)CB(O)O	230
N#CC[C](C=O)CB(O)O	N#CC[C-](C=O)CB(O)O	262
N#CCC(C=O)CB([O])O	N#CCC(C=O)CB([O-])O	363
[CH2]S(=O)(=O)c1cc(-c2ccccc2)cc(S)n1	[CH2-]S(=O)(=O)c1cc(-c2ccccc2)cc(S)n1	245
CS(=O)(=O)c1cc(-c2ccccc2)cc([S])n1	CS(=O)(=O)c1cc(-c2ccccc2)cc([S-])n1	312
N#C[C]1CCCC(C#N)O1	N#C[C-]1CCCC(C#N)O1	167
COC(=O)[CH]C=NCC(N)=O	COC(=O)[CH-]C=NCC(N)=O	263
COC(=O)CC=N[CH]C(N)=O	COC(=O)CC=N[CH-]C(N)=O	177
COC(=O)CC=NCC([NH])=O	COC(=O)CC=NCC([NH-])=O	292